Reaction enthalpies from bond strengths, computed (isolated molecules, 298.15 K, bond dissociation enthalpies in kcal/mol, ±0.5 kcal/mol):

O=C1C=CC(=O)C=C1 + water, O → O=C1C=CC(=O)C(O)=C1 + hydrogen, [H][H]
Broken: C-H in O=C1C=CC(=O)C=C1 113.0, O-H in water, O 118.6
Formed: C-O in O=C1C=CC(=O)C(O)=C1 118.2, H-H in hydrogen, [H][H] 104.1
ΔH = 231.6 - 222.3 = 9.3 kcal/mol